Conformers of CCSc1cccnc1 (computed, gas phase, atoms numbered as in the SMILES, hydrogens last, ±0.004 eV)

conformer	shape	relative energy (eV)
1	C1-C2-S3-C4 -65°; C2-S3-C4-C5 -68°	0.000
2	C1-C2-S3-C4 64°; C2-S3-C4-C5 -113°	0.000
3	C1-C2-S3-C4 -176°; C2-S3-C4-C5 -61°	0.035
4	C1-C2-S3-C4 171°; C2-S3-C4-C5 -132°	0.037